Proton affinities, calculated (gas phase, 298.15 K, ±2 kJ/mol):

NC(=O)c1cncs1:

ion formed	atom	proton affinity (kJ/mol)
NC(=O)c1c[nH+]cs1	N	893
NC(=[OH+])c1cncs1	O	858

N#Cc1coc(C=O)n1:

ion formed	atom	proton affinity (kJ/mol)
N#Cc1coc(C=O)[nH+]1	N	799
[NH+]#Cc1coc(C=O)n1	N	761
N#Cc1coc(C=[OH+])n1	O	750

C1CNC2SCCC2C1:

ion formed	atom	proton affinity (kJ/mol)
C1C[NH2+]C2SCCC2C1	N	954

CCOP(=O)(OC)OC:

ion formed	atom	proton affinity (kJ/mol)
CCOP(=[OH+])(OC)OC	O	897
CC[OH+]P(=O)(OC)OC	O	779
CCOP(=O)(OC)[OH+]C	O	772

CSC1CCN(C=O)C1:

ion formed	atom	proton affinity (kJ/mol)
CSC1CCN(C=[OH+])C1	O	908
C[SH+]C1CCN(C=O)C1	S	850

NC(CCl)CBr:

ion formed	atom	proton affinity (kJ/mol)
[NH3+]C(CCl)CBr	N	896

C=Cc1cscn1:

ion formed	atom	proton affinity (kJ/mol)
C=Cc1csc[nH+]1	N	909

O=C(CBr)NCS:

ion formed	atom	proton affinity (kJ/mol)
[OH+]=C(CBr)NCS	O	853

COC(=O)C(C)=NO:

ion formed	atom	proton affinity (kJ/mol)
COC(=O)C(C)=[NH+]O	N	867
COC(=[OH+])C(C)=NO	O	852
C[OH+]C(=O)C(C)=NO	O	775

CCCNCNC(C)=O:

ion formed	atom	proton affinity (kJ/mol)
CCC[NH2+]CNC(C)=O	N	971
CCCNCNC(C)=[OH+]	O	945